**Enthalpies of homolysis, calculated (isolated molecules, 298.15 K, some bonds left out, ±0.6 kcal/mol)**

CCC(O)C(=O)OCCl:

{"bond": "O-H", "radicals_formed": "CCC([O])C(=O)OCCl + [H] (hydrogen atom)", "enthalpy_of_homolysis_kcal_per_mol": 110.4}
{"bond": "C-H", "radicals_formed": "[CH2]CC(O)C(=O)OCCl + [H] (hydrogen atom)", "enthalpy_of_homolysis_kcal_per_mol": 101.9}
{"bond": "C-H", "radicals_formed": "C[CH]C(O)C(=O)OCCl + [H] (hydrogen atom)", "enthalpy_of_homolysis_kcal_per_mol": 100.8}
{"bond": "C-H", "radicals_formed": "CCC(O)C(=O)O[CH]Cl + [H] (hydrogen atom)", "enthalpy_of_homolysis_kcal_per_mol": 99.1}
{"bond": "C-O", "radicals_formed": "CCC(O)[C]=O + [O]CCl", "enthalpy_of_homolysis_kcal_per_mol": 97.7}
{"bond": "C-C", "radicals_formed": "CC[CH]O + O=[C]OCCl", "enthalpy_of_homolysis_kcal_per_mol": 91.8}
{"bond": "C-C", "radicals_formed": "[CH3] (methyl radical) + [CH2]C(O)C(=O)OCCl", "enthalpy_of_homolysis_kcal_per_mol": 91.7}
{"bond": "C-O", "radicals_formed": "CC[CH]C(=O)OCCl + [OH] (hydroxyl radical)", "enthalpy_of_homolysis_kcal_per_mol": 89.8}
{"bond": "C-O", "radicals_formed": "CCC(O)C([O])=O + [CH2]Cl", "enthalpy_of_homolysis_kcal_per_mol": 88.4}
{"bond": "C-Cl", "radicals_formed": "[CH2]OC(=O)C(O)CC + [Cl] (chlorine atom)", "enthalpy_of_homolysis_kcal_per_mol": 82.7}
{"bond": "C-H", "radicals_formed": "CC[C](O)C(=O)OCCl + [H] (hydrogen atom)", "enthalpy_of_homolysis_kcal_per_mol": 82.4}
{"bond": "C-C", "radicals_formed": "[CH2]C (ethyl radical) + O=C([CH]O)OCCl", "enthalpy_of_homolysis_kcal_per_mol": 75.5}

OCc1ncn[nH]1:

{"bond": "C-H", "radicals_formed": "OCc1n[c]n[nH]1 + [H] (hydrogen atom)", "enthalpy_of_homolysis_kcal_per_mol": 118.7}
{"bond": "C-C", "radicals_formed": "[CH2]O + [c]1ncn[nH]1", "enthalpy_of_homolysis_kcal_per_mol": 107.8}
{"bond": "N-H", "radicals_formed": "OCC1=NC=N[N]1 + [H] (hydrogen atom)", "enthalpy_of_homolysis_kcal_per_mol": 107.0}
{"bond": "O-H", "radicals_formed": "[O]Cc1ncn[nH]1 + [H] (hydrogen atom)", "enthalpy_of_homolysis_kcal_per_mol": 105.7}
{"bond": "C-O", "radicals_formed": "[OH] (hydroxyl radical) + [CH2]c1ncn[nH]1", "enthalpy_of_homolysis_kcal_per_mol": 83.9}
{"bond": "C-H", "radicals_formed": "O[CH]c1ncn[nH]1 + [H] (hydrogen atom)", "enthalpy_of_homolysis_kcal_per_mol": 83.4}

CC(=O)Nc1cccc(OCCCC(=O)n2ccnc2[N+](=O)[O-])c1:

{"bond": "C-H", "radicals_formed": "CC(=O)Nc1cccc(OCCCC(=O)n2[c]cnc2[N+](=O)[O-])c1 + [H] (hydrogen atom)", "enthalpy_of_homolysis_kcal_per_mol": 120.5}
{"bond": "C-H", "radicals_formed": "CC(=O)Nc1cccc(OCCCC(=O)n2c[c]nc2[N+](=O)[O-])c1 + [H] (hydrogen atom)", "enthalpy_of_homolysis_kcal_per_mol": 118.1}
{"bond": "C-H", "radicals_formed": "CC(=O)Nc1[c]ccc(OCCCC(=O)n2ccnc2[N+](=O)[O-])c1 + [H] (hydrogen atom)", "enthalpy_of_homolysis_kcal_per_mol": 114.1}
{"bond": "C-H", "radicals_formed": "CC(=O)Nc1c[c]cc(OCCCC(=O)n2ccnc2[N+](=O)[O-])c1 + [H] (hydrogen atom)", "enthalpy_of_homolysis_kcal_per_mol": 112.7}
{"bond": "C-H", "radicals_formed": "CC(=O)Nc1cc[c]c(OCCCC(=O)n2ccnc2[N+](=O)[O-])c1 + [H] (hydrogen atom)", "enthalpy_of_homolysis_kcal_per_mol": 111.1}
{"bond": "C-N", "radicals_formed": "CC([NH])=O + O=C(CCCOc1c[c]ccc1)n1ccnc1[N+](=O)[O-]", "enthalpy_of_homolysis_kcal_per_mol": 111.1}
{"bond": "C-H", "radicals_formed": "CC(=O)Nc1[c]c(OCCCC(=O)n2ccnc2[N+](=O)[O-])ccc1 + [H] (hydrogen atom)", "enthalpy_of_homolysis_kcal_per_mol": 110.3}
{"bond": "C-O", "radicals_formed": "CC(=O)Nc1c[c]ccc1 + [O]CCCC(=O)n1ccnc1[N+](=O)[O-]", "enthalpy_of_homolysis_kcal_per_mol": 105.5}
{"bond": "C-H", "radicals_formed": "[CH2]C(=O)Nc1cccc(OCCCC(=O)n2ccnc2[N+](=O)[O-])c1 + [H] (hydrogen atom)", "enthalpy_of_homolysis_kcal_per_mol": 98.8}
{"bond": "C-H", "radicals_formed": "CC(=O)Nc1cccc(OC[CH]CC(=O)n2ccnc2[N+](=O)[O-])c1 + [H] (hydrogen atom)", "enthalpy_of_homolysis_kcal_per_mol": 97.6}
{"bond": "C-H", "radicals_formed": "CC(=O)Nc1cccc(O[CH]CCC(=O)n2ccnc2[N+](=O)[O-])c1 + [H] (hydrogen atom)", "enthalpy_of_homolysis_kcal_per_mol": 96.8}
{"bond": "N-H", "radicals_formed": "CC(=O)[N]c1cccc(OCCCC(=O)n2ccnc2[N+](=O)[O-])c1 + [H] (hydrogen atom)", "enthalpy_of_homolysis_kcal_per_mol": 95.1}
{"bond": "C-H", "radicals_formed": "CC(=O)Nc1cccc(OCC[CH]C(=O)n2ccnc2[N+](=O)[O-])c1 + [H] (hydrogen atom)", "enthalpy_of_homolysis_kcal_per_mol": 94.9}
{"bond": "C-C", "radicals_formed": "[CH2]CCOc1cccc(NC(C)=O)c1 + O=[C]n1ccnc1[N+](=O)[O-]", "enthalpy_of_homolysis_kcal_per_mol": 93.2}
{"bond": "C-C", "radicals_formed": "[CH2]Oc1cccc(NC(C)=O)c1 + [CH2]CC(=O)n1ccnc1[N+](=O)[O-]", "enthalpy_of_homolysis_kcal_per_mol": 92.3}
{"bond": "C-C", "radicals_formed": "[CH2]COc1cccc(NC(C)=O)c1 + [CH2]C(=O)n1ccnc1[N+](=O)[O-]", "enthalpy_of_homolysis_kcal_per_mol": 88.6}
{"bond": "C-C", "radicals_formed": "[CH3] (methyl radical) + O=[C]Nc1cccc(OCCCC(=O)n2ccnc2[N+](=O)[O-])c1", "enthalpy_of_homolysis_kcal_per_mol": 88.4}
{"bond": "C-N", "radicals_formed": "C[C]=O (acetyl radical) + [NH]c1cccc(OCCCC(=O)n2ccnc2[N+](=O)[O-])c1", "enthalpy_of_homolysis_kcal_per_mol": 83.6}
{"bond": "C-N", "radicals_formed": "CC(=O)Nc1cccc(OCCC[C]=O)c1 + O=[N+]([O-])C1=NC=C[N]1", "enthalpy_of_homolysis_kcal_per_mol": 83.4}

COc1ccc(-c2cccc(CCl)c2)cc1:

{"bond": "C-C", "radicals_formed": "COc1cc[c]cc1 + ClCc1c[c]ccc1", "enthalpy_of_homolysis_kcal_per_mol": 119.4}
{"bond": "C-H", "radicals_formed": "COc1ccc(-c2cc[c]c(CCl)c2)cc1 + [H] (hydrogen atom)", "enthalpy_of_homolysis_kcal_per_mol": 113.4}
{"bond": "C-H", "radicals_formed": "COc1ccc(-c2[c]c(CCl)ccc2)cc1 + [H] (hydrogen atom)", "enthalpy_of_homolysis_kcal_per_mol": 112.9}
{"bond": "C-H", "radicals_formed": "COc1ccc(-c2c[c]cc(CCl)c2)cc1 + [H] (hydrogen atom)", "enthalpy_of_homolysis_kcal_per_mol": 112.8}
{"bond": "C-H", "radicals_formed": "COc1ccc(-c2[c]ccc(CCl)c2)cc1 + [H] (hydrogen atom)", "enthalpy_of_homolysis_kcal_per_mol": 112.8}
{"bond": "C-H", "radicals_formed": "COc1[c]cc(-c2cccc(CCl)c2)cc1 + [H] (hydrogen atom)", "enthalpy_of_homolysis_kcal_per_mol": 112.6}
{"bond": "C-H", "radicals_formed": "COc1c[c]c(-c2cccc(CCl)c2)cc1 + [H] (hydrogen atom)", "enthalpy_of_homolysis_kcal_per_mol": 112.4}
{"bond": "C-O", "radicals_formed": "C[O] (methoxy radical) + ClCc1cccc(-c2cc[c]cc2)c1", "enthalpy_of_homolysis_kcal_per_mol": 102.1}
{"bond": "C-C", "radicals_formed": "COc1ccc(-c2c[c]ccc2)cc1 + [CH2]Cl", "enthalpy_of_homolysis_kcal_per_mol": 100.8}
{"bond": "C-H", "radicals_formed": "[CH2]Oc1ccc(-c2cccc(CCl)c2)cc1 + [H] (hydrogen atom)", "enthalpy_of_homolysis_kcal_per_mol": 97.6}
{"bond": "C-H", "radicals_formed": "COc1ccc(-c2cccc([CH]Cl)c2)cc1 + [H] (hydrogen atom)", "enthalpy_of_homolysis_kcal_per_mol": 86.4}
{"bond": "C-Cl", "radicals_formed": "[CH2]c1cccc(-c2ccc(OC)cc2)c1 + [Cl] (chlorine atom)", "enthalpy_of_homolysis_kcal_per_mol": 71.8}
{"bond": "C-O", "radicals_formed": "[CH3] (methyl radical) + [O]c1ccc(-c2cccc(CCl)c2)cc1", "enthalpy_of_homolysis_kcal_per_mol": 63.4}

O=P(O)(O)OC(CO)Cc1ccccc1:

{"bond": "O-P", "radicals_formed": "O=[P](O)OC(CO)Cc1ccccc1 + [OH] (hydroxyl radical)", "enthalpy_of_homolysis_kcal_per_mol": 125.3}
{"bond": "O-H", "radicals_formed": "[O]P(=O)(O)OC(CO)Cc1ccccc1 + [H] (hydrogen atom)", "enthalpy_of_homolysis_kcal_per_mol": 117.3}
{"bond": "O-P", "radicals_formed": "O=[P](O)O + [O]C(CO)Cc1ccccc1", "enthalpy_of_homolysis_kcal_per_mol": 116.6}
{"bond": "C-H", "radicals_formed": "O=P(O)(O)OC(CO)Cc1cc[c]cc1 + [H] (hydrogen atom)", "enthalpy_of_homolysis_kcal_per_mol": 113.1}
{"bond": "C-H", "radicals_formed": "O=P(O)(O)OC(CO)Cc1c[c]ccc1 + [H] (hydrogen atom)", "enthalpy_of_homolysis_kcal_per_mol": 112.8}
{"bond": "C-H", "radicals_formed": "O=P(O)(O)OC(CO)Cc1[c]cccc1 + [H] (hydrogen atom)", "enthalpy_of_homolysis_kcal_per_mol": 112.7}
{"bond": "O-H", "radicals_formed": "[O]CC(Cc1ccccc1)OP(=O)(O)O + [H] (hydrogen atom)", "enthalpy_of_homolysis_kcal_per_mol": 107.8}
{"bond": "C-C", "radicals_formed": "[CH2]C(CO)OP(=O)(O)O + [c]1ccccc1 (phenyl radical)", "enthalpy_of_homolysis_kcal_per_mol": 103.6}
{"bond": "C-O", "radicals_formed": "[O]P(=O)(O)O + OC[CH]Cc1ccccc1", "enthalpy_of_homolysis_kcal_per_mol": 99.1}
{"bond": "C-H", "radicals_formed": "O=P(O)(O)O[C](CO)Cc1ccccc1 + [H] (hydrogen atom)", "enthalpy_of_homolysis_kcal_per_mol": 98.4}
{"bond": "C-O", "radicals_formed": "[CH2]C(Cc1ccccc1)OP(=O)(O)O + [OH] (hydroxyl radical)", "enthalpy_of_homolysis_kcal_per_mol": 97.1}
{"bond": "C-H", "radicals_formed": "O=P(O)(O)OC([CH]O)Cc1ccccc1 + [H] (hydrogen atom)", "enthalpy_of_homolysis_kcal_per_mol": 93.4}
{"bond": "C-H", "radicals_formed": "O=P(O)(O)OC([CH]c1ccccc1)CO + [H] (hydrogen atom)", "enthalpy_of_homolysis_kcal_per_mol": 90.9}
{"bond": "C-C", "radicals_formed": "O=P(O)(O)O[CH]Cc1ccccc1 + [CH2]O", "enthalpy_of_homolysis_kcal_per_mol": 90.1}
{"bond": "C-C", "radicals_formed": "O=P(O)(O)O[CH]CO + [CH2]c1ccccc1 (benzyl radical)", "enthalpy_of_homolysis_kcal_per_mol": 79.1}